**Proton affinity by substituent (calculated, isolated molecules, 298.15 K, machine-learned potential, ±2 kJ/mol)**

{"substituent": "trifluoromethyl", "molecule": "FC(F)(F)COCc1ccc(C(F)(F)F)cc1", "product": "FC(F)(F)C[OH+]Cc1ccc(C(F)(F)F)cc1", "proton_affinity_kj_per_mol": 767}
{"substituent": "trifluoromethoxy", "molecule": "FC(F)(F)OCOCc1ccc(C(F)(F)F)cc1", "product": "FC(F)(F)OC[OH+]Cc1ccc(C(F)(F)F)cc1", "proton_affinity_kj_per_mol": 773}
{"substituent": "cyanomethyl", "molecule": "N#CCCOCc1ccc(C(F)(F)F)cc1", "product": "N#CCC[OH+]Cc1ccc(C(F)(F)F)cc1", "proton_affinity_kj_per_mol": 788}
{"substituent": "H", "molecule": "COCc1ccc(C(F)(F)F)cc1", "product": "C[OH+]Cc1ccc(C(F)(F)F)cc1", "proton_affinity_kj_per_mol": 803}
{"substituent": "methyl", "molecule": "CCOCc1ccc(C(F)(F)F)cc1", "product": "CC[OH+]Cc1ccc(C(F)(F)F)cc1", "proton_affinity_kj_per_mol": 818}
{"substituent": "tert-butyl", "molecule": "CC(C)(C)COCc1ccc(C(F)(F)F)cc1", "product": "CC(C)(C)C[OH+]Cc1ccc(C(F)(F)F)cc1", "proton_affinity_kj_per_mol": 829}
{"substituent": "dihydroxyboryl", "molecule": "OB(O)COCc1ccc(C(F)(F)F)cc1", "product": "OB(O)C[OH+]Cc1ccc(C(F)(F)F)cc1", "proton_affinity_kj_per_mol": 831}